A molecule relaxed and distorted, calculated positions (Å). Atoms in the order of the SMILES, hydrogens last

C=C/C=C(/Br)C(=O)C=O

Relaxed:
atom x y z
C1 0.61 0.80 -2.69
C2 0.50 0.60 -1.37
C3 -0.71 0.06 -0.80
C4 -0.91 -0.21 0.50
Br5 -2.56 -0.91 1.09
C6 0.08 0.03 1.58
O7 0.81 0.99 1.61
C8 0.27 -1.02 2.68
O9 0.11 -2.20 2.48
H10 1.52 1.20 -3.12
H11 -0.20 0.58 -3.36
H12 1.32 0.85 -0.71
H13 -1.52 -0.17 -1.49
H14 0.68 -0.61 3.61

7.01 eV higher:
atom x y z
C1 0.60 0.75 -2.50
C2 0.50 0.51 -1.49
C3 -0.64 0.09 -0.81
C4 -0.83 -0.11 0.48
Br5 -2.53 -0.99 1.09
C6 0.20 0.03 1.60
O7 0.89 0.96 1.59
C8 0.34 -1.02 2.67
O9 0.19 -2.09 2.56
H10 1.47 1.15 -3.05
H11 -0.28 0.44 -3.33
H12 1.45 0.84 -0.78
H13 -1.37 -0.24 -1.39
H14 0.75 -0.63 3.51